# Reaction thermochemistry (computed, isolated molecules, 298.15 K, from a machine-learned potential, ±0.03 eV)

reaction: ΔH (eV)
CSN1CCC(CO)C1 + ClCl (chlorine) = CSN1CCC(C(O)Cl)C1 + Cl (hydrogen chloride): -1.501
CSN1CCC(CO)C1 = C=C1CCN(SC)C1 + O (water): 0.347
CSN1CCC(CO)C1 + C (methane) = CO (methanol) + CSN1CCC(C)C1: 0.287
CSN1CCC(CO)C1 = CSN1CCC(C=O)C1 + [H][H] (hydrogen): 0.764
CSN1CCC(Cl)C1 + ClCl (chlorine) = ClCSN1CCC(Cl)C1 + Cl (hydrogen chloride): -1.112
CSN1CCC(Cl)C1 + O (water) = CSN1CCC(O)C1 + Cl (hydrogen chloride): 0.225
CSN1CCC(Cl)C1 + ClCl (chlorine) = CSN1CC(Cl)CC1Cl + Cl (hydrogen chloride): -1.475
CSN1CCC(Cl)C1 = CSN1C=CCC1 + Cl (hydrogen chloride): 0.530
CSN1CCC(F)C1 + ClCl (chlorine) = CSN1CCC(F)C1Cl + Cl (hydrogen chloride): -1.486
CSN1CCC(F)C1 + ClCl (chlorine) = CSN1CCC(F)(Cl)C1 + Cl (hydrogen chloride): -1.341
CSN1CCC(N)C1 + ClCl (chlorine) = CSN1CC(N)C(Cl)C1 + Cl (hydrogen chloride): -1.328
CSN1CCC(N)C1 + ClCl (chlorine) = NC1CCN(SCCl)C1 + Cl (hydrogen chloride): -1.137